Computed effects of one substituent (isolated molecules, 298.15 K, from a machine-learned potential, ±2 kJ/mol):

**Bond dissociation enthalpy**

substituent	molecule	product	bond dissociation enthalpy (kJ/mol)
aminomethyl	NCCNC(=O)C(N)C(=O)O	NCCNC(=O)[C](N)C(=O)O + [H]	327
methoxy	COCNC(=O)C(N)C(=O)O	COCNC(=O)[C](N)C(=O)O + [H]	331
methyl	CCNC(=O)C(N)C(=O)O	CCNC(=O)[C](N)C(=O)O + [H]	333
benzyl	NC(C(=O)O)C(=O)NCCc1ccccc1	N[C](C(=O)O)C(=O)NCCc1ccccc1 + [H]	316
acetoxy	CC(=O)OCNC(=O)C(N)C(=O)O	CC(=O)OCNC(=O)[C](N)C(=O)O + [H]	326
trifluoromethyl	NC(C(=O)O)C(=O)NCC(F)(F)F	N[C](C(=O)O)C(=O)NCC(F)(F)F + [H]	311
fluoro	NC(C(=O)O)C(=O)NCF	N[C](C(=O)O)C(=O)NCF + [H]	310
carbamoyl	NC(=O)CNC(=O)C(N)C(=O)O	N[C](C(=O)O)C(=O)NCC(N)=O + [H]	331

**Deprotonation enthalpy**

substituent	molecule	product	deprotonation enthalpy (kJ/mol)
isopropenyl	C=CCC(CN)C(=C)C	C=CCC(C[NH-])C(=C)C	1635
acetamido	C=CCC(CN)NC(C)=O	C=CCC(C[NH-])NC(C)=O	1587
hydroxy	C=CCC(O)CN	C=CCC(O)C[NH-]	1594
H	C=CCCCN	C=CCCC[NH-]	1648
methoxy	C=CCC(CN)OC	C=CCC(C[NH-])OC	1642
methyl	C=CCC(C)CN	C=CCC(C)C[NH-]	1643

substituent	molecule	product	deprotonation enthalpy (kJ/mol)
allyl	C=CCCC(=O)C(=O)CC	C=CC[CH-]C(=O)C(=O)CC	1467
2-oxopropyl	CCC(=O)C(=O)CCC(C)=O	CCC(=O)C(=O)[CH-]CC(C)=O	1446
H	CCC(=O)C(C)=O	[CH2-]C(=O)C(=O)CC	1490
bromo	CCC(=O)C(=O)CBr	CCC(=O)C(=O)[CH-]Br	1437
hydroxy	CCC(=O)C(=O)CO	CCC(=O)C(=O)[CH-]O	1441
carboxymethyl	CCC(=O)C(=O)CCC(=O)O	CCC(=O)C(=O)[CH-]CC(=O)O	1386
2-hydroxyethyl	CCC(=O)C(=O)CCCO	CCC(=O)C(=O)[CH-]CCO	1429
dimethylamino	CCC(=O)C(=O)CN(C)C	CCC(=O)C(=O)[CH-]N(C)C	1464